# Electron affinities of radicals (calculated, isolated molecules, 298.15 K, from a machine-learned potential, ±0.5 kcal/mol)

radical: anion; electron affinity (kcal/mol)
- CS(=O)(=O)[C]1CCCN1: CS(=O)(=O)[C-]1CCCN1; 27.3
- CS(=O)(=O)[C]1CCCS1: CS(=O)(=O)[C-]1CCCS1; 41.6
- CS(=O)(=O)[C]1CCCCCCS1: CS(=O)(=O)[C-]1CCCCCCS1; 47.6
- [CH2]S(=O)(=O)C1CCCCCCS1: [CH2-]S(=O)(=O)C1CCCCCCS1; 52.3
- [CH2]S(=O)(=O)C1CCCN1: [CH2-]S(=O)(=O)C1CCCN1; 54.4
- [CH2]S(=O)(=O)C1CCCS1: [CH2-]S(=O)(=O)C1CCCS1; 54.8
- CS(=O)(=O)[C]1CCCc2ncnc(C(=O)NC3CC3)c21: CS(=O)(=O)[C-]1CCCc2ncnc(C(=O)NC3CC3)c21; 56.3
- [CH2]S(=O)(=O)C1CCCc2ncnc(C(=O)NC3CC3)c21: [CH2-]S(=O)(=O)C1CCCc2ncnc(C(=O)NC3CC3)c21; 59.4
- CS(=O)(=O)C1CCCc2ncnc(C(=O)[N]C3CC3)c21: CS(=O)(=O)C1CCCc2ncnc(C(=O)[N-]C3CC3)c21; 76.7